**Reaction thermochemistry, computed (gas phase, 298.15 K, ±0.6 kcal/mol)**

reaction,type,ΔH (kcal/mol),ΔG (kcal/mol)
CS(=O)CC(N)C1CC1 + C -> CC(N)C1CC1 + CS(C)=O,exchange of groups with methane,4.5,2.1
ClCC1C2CCCC12 + O -> OCC1C2CCCC12 + Cl,exchange of chlorine for hydroxyl,6.2,6.8
CC(=[N+]=[N-])C(F)(F)F + O -> CC(O)C(F)(F)F + N#N,exchange of diazo nitrogen for water,-62.2,-60.2
c1cnc2ocnc2c1 + ClCl -> Clc1ccnc2ocnc12 + Cl,chlorination of the aromatic ring,-27.6,-27.2
Clc1nc(Br)cs1 + O[N+](=O)[O-] -> O=[N+]([O-])c1sc(Cl)nc1Br + O,nitration of the aromatic ring with nitric acid,-20.0,-18.7